## Enthalpies of isomers, computed (gas phase, 298.15 K)

### C4H9OPS (±0.17 kcal/mol)

isomer: enthalpy above the lowest of these (kcal/mol)
CS[P@@H]C[C@@H]1CO1: 0.0
CS[P@@H]C[C@H]1CO1: 0.2

### C18H21NO5 (±1 kcal/mol)

Cc1cccc(C(=O)Oc2c(O)ccc(O)c2N(O)C(C)(C)C)c1: 0.0
COC(=O)OCCc1ccc([C@@H](C)Nc2cc(O)co2)c2c1CC2: 14.6

### C8H12F3NO (±0.6 kcal/mol)

CC[C@@H]1CCN(C(F)(F)F)C(=O)C1: 0.0
C[C@@H]1C[C@@H]2CN(C(F)(F)F)C[C@@H]2O1: 12.6

### C12H15N (±0.6 kcal/mol)

C(=N\c1ccccc1)/C1CCCC1: 0.0
c1cc2c(c3c1CCCCC3)NC2: 15.4
C#Cc1[nH]cc2c1CCCCCC2: 30.6
C#C[C@@H]1CCC[C@H]2CCN(C#C)[C@H]21: 73.2